Computed conformers (gas phase, atoms numbered as in the SMILES, hydrogens last, from a machine-learned potential, ±0.1 kcal/mol):

**CC(C)(C)n1cc(C(=O)C#Cc2ccccc2)nn1**

conformer	shape	energy above the lowest (kcal/mol)
1	C1-C2-N5-C6 -120°; C6-C7-C8-O9 0°	0.00
2	C1-C2-N5-C6 -62°; C6-C7-C8-O9 2°	0.85
3	C1-C2-N5-C6 1°; C6-C7-C8-O9 0°	1.42
4	C1-C2-N5-C6 1°; C6-C7-C8-O9 -180°	2.66
5	C1-C2-N5-C6 0°; C6-C7-C8-O9 179°	3.21

**CC(=O)N/C=C(/O)CC(F)(F)F**

conformer	shape	energy above the lowest (kcal/mol)
1	C1-C2-N4-C5 -173°; C2-N4-C5-C6 -162°; C5-C6-O7-H18 3°; C5-C6-C8-C9 -87°; C6-C8-C9-F10 -55°	0.00
2	C1-C2-N4-C5 171°; C2-N4-C5-C6 162°; C5-C6-O7-H18 -3°; C5-C6-C8-C9 87°; C6-C8-C9-F10 55°	0.03
3	C1-C2-N4-C5 -175°; C2-N4-C5-C6 -165°; C5-C6-O7-H18 130°; C5-C6-C8-C9 -95°; C6-C8-C9-F10 -174°	1.71
4	C1-C2-N4-C5 4°; C2-N4-C5-C6 -140°; C5-C6-O7-H18 4°; C5-C6-C8-C9 -90°; C6-C8-C9-F10 64°	2.45
5	C1-C2-N4-C5 -4°; C2-N4-C5-C6 155°; C5-C6-O7-H18 -135°; C5-C6-C8-C9 98°; C6-C8-C9-F10 175°	2.93

**C[S@](=O)C#CC[Si](C)(C)C**

conformer	shape	energy above the lowest (kcal/mol)
1	C5-C6-Si7-C8 -178°	0.00
2	C5-C6-Si7-C8 62°	0.02
3	C5-C6-Si7-C8 60°	0.89

**C[P@](C/C=N/O)c1nsc(CO)n1**

conformer	shape	energy above the lowest (kcal/mol)
1	C1-P2-C3-C4 -55°; P2-C3-C4-N5 -104°; C4-N5-O6-H20 -171°; C1-P2-C7-N8 -19°; S9-C10-C11-O12 101°; hydrogen bond O12-H···N5 2.19 Å	0.00
2	C1-P2-C3-C4 -52°; P2-C3-C4-N5 106°; C4-N5-O6-H20 -178°; C1-P2-C7-N8 -27°; S9-C10-C11-O12 158°; hydrogen bond O12-H···N13 2.22 Å	0.60
3	C1-P2-C3-C4 -51°; P2-C3-C4-N5 106°; C4-N5-O6-H20 -178°; C1-P2-C7-N8 -26°; S9-C10-C11-O12 -160°; hydrogen bond O12-H···N13 2.17 Å	0.66
4	C1-P2-C3-C4 -45°; P2-C3-C4-N5 108°; C4-N5-O6-H20 -178°; C1-P2-C7-N8 135°; S9-C10-C11-O12 -159°; hydrogen bond O12-H···N13 2.19 Å	0.77
5	C1-P2-C3-C4 79°; P2-C3-C4-N5 -109°; C4-N5-O6-H20 179°; C1-P2-C7-N8 129°; S9-C10-C11-O12 166°; hydrogen bond O12-H···N13 2.14 Å	1.63